Conformers of O=C(O)[C@H](CC(F)F)c1ccc(F)cc1 (calculated, gas phase, atoms numbered as in the SMILES, hydrogens last, from a machine-learned potential, ±0.4 kJ/mol)

conformer,shape,ΔE (kJ/mol)
1,O1-C2-O3-H16 1°; O1-C2-C4-C5 20°; C2-C4-C5-C6 63°; C4-C5-C6-F7 176°; C2-C4-C9-C10 -124°,0.00
2,O1-C2-O3-H16 1°; O1-C2-C4-C5 29°; C2-C4-C5-C6 179°; C4-C5-C6-F7 -177°; C2-C4-C9-C10 58°,0.07
3,O1-C2-O3-H16 0°; O1-C2-C4-C5 39°; C2-C4-C5-C6 78°; C4-C5-C6-F7 -52°; C2-C4-C9-C10 -124°,3.18
4,O1-C2-O3-H16 2°; O1-C2-C4-C5 25°; C2-C4-C5-C6 165°; C4-C5-C6-F7 62°; C2-C4-C9-C10 57°,6.88
5,O1-C2-O3-H16 -2°; O1-C2-C4-C5 -141°; C2-C4-C5-C6 61°; C4-C5-C6-F7 -180°; C2-C4-C9-C10 72°,8.18